## Conformers, calculated (gas phase, atoms numbered as in the SMILES, hydrogens last, machine-learned potential, ±0.4 kJ/mol)

### CN[C@H]1C[C@H](C(F)F)CC[C@H]1/C(O)=C\c1ncns1

conformer: shape, energy above the lowest (kJ/mol)
- 1: C1-N2-C3-C4 55°; C4-C5-C6-F7 179°; C10-C11-C12-O13 39°; C11-C12-O13-H34 3°; C12-C14-C15-N16 -9°; N2 on C3 axial; C6 on C5 equatorial; C12 on C11 equatorial, 0.00
- 2: C1-N2-C3-C4 73°; C4-C5-C6-F7 -58°; C10-C11-C12-O13 36°; C11-C12-O13-H34 180°; C12-C14-C15-N16 -9°; N2 on C3 axial; C6 on C5 equatorial; C12 on C11 equatorial, 3.55
- 3: C1-N2-C3-C4 68°; C4-C5-C6-F7 180°; C10-C11-C12-O13 94°; C11-C12-O13-H34 40°; C12-C14-C15-N16 3°; hydrogen bond O13-H···N2 1.82 Å, 13.57
- 4: C1-N2-C3-C4 169°; C4-C5-C6-F7 56°; C10-C11-C12-O13 120°; C11-C12-O13-H34 32°; C12-C14-C15-N16 -10°; hydrogen bond O13-H···N2 1.80 Å, 19.44
- 5: C1-N2-C3-C4 87°; C4-C5-C6-F7 -59°; C10-C11-C12-O13 -152°; C11-C12-O13-H34 -174°; C12-C14-C15-N16 49°; N2 on C3 axial; C6 on C5 equatorial; C12 on C11 equatorial; hydrogen bond N2-H···N16 2.22 Å, 20.70

### CN[C@H]1C[C@H]([C@H](OC(F)(F)[C@H]2CCC[C@H]2C)N(C)C)CCO1

- 1: C1-N2-C3-C4 -177°; C4-C5-C6-O7 175°; C5-C6-O7-C8 122°; C6-O7-C8-F9 61°; O7-C8-C11-C12 174°; N2 on C3 axial; C6 on C5 equatorial, 0.00
- 2: C1-N2-C3-C4 -177°; C4-C5-C6-O7 -59°; C5-C6-O7-C8 140°; C6-O7-C8-F9 68°; O7-C8-C11-C12 -180°; N2 on C3 axial; C6 on C5 equatorial, 16.80
- 3: C1-N2-C3-C4 -179°; C4-C5-C6-O7 -178°; C5-C6-O7-C8 -55°; C6-O7-C8-F9 72°; O7-C8-C11-C12 53°; N2 on C3 axial; C6 on C5 equatorial, 21.55

### CN[C@H]1C[C@](C)(CCCc2cnncn2)[C@]1(N)Cc1ncon1

- 1: C1-N2-C3-C4 76°; C4-C5-C7-C8 -37°; C5-C7-C8-C9 -176°; C7-C8-C9-C10 69°; C8-C9-C10-C11 -118°, 0.00
- 2: C1-N2-C3-C4 80°; C4-C5-C7-C8 77°; C5-C7-C8-C9 -59°; C7-C8-C9-C10 -61°; C8-C9-C10-C11 147°; hydrogen bond N17-H···N23 2.19 Å, 6.64
- 3: C1-N2-C3-C4 168°; C4-C5-C7-C8 -178°; C5-C7-C8-C9 -97°; C7-C8-C9-C10 -178°; C8-C9-C10-C11 -81°; hydrogen bond N17-H···N20 2.26 Å, 9.67
- 4: C1-N2-C3-C4 59°; C4-C5-C7-C8 75°; C5-C7-C8-C9 -174°; C7-C8-C9-C10 -180°; C8-C9-C10-C11 -100°; hydrogen bond N17-H···N2 2.22 Å; hydrogen bond N17-H···N20 2.25 Å, 10.58
- 5: C1-N2-C3-C4 73°; C4-C5-C7-C8 180°; C5-C7-C8-C9 173°; C7-C8-C9-C10 63°; C8-C9-C10-C11 -111°; hydrogen bond N17-H···N20 2.28 Å, 10.87

### CN[C@H]1C[C@](C)(CCCc2cnncn2)[C@@]1(N)Cc1ncon1

- 1: C1-N2-C3-C4 168°; C4-C5-C7-C8 78°; C5-C7-C8-C9 174°; C7-C8-C9-C10 -61°; C8-C9-C10-C11 107°; hydrogen bond N17-H···N20 2.27 Å, 0.00
- 2: C1-N2-C3-C4 70°; C4-C5-C7-C8 73°; C5-C7-C8-C9 -162°; C7-C8-C9-C10 65°; C8-C9-C10-C11 -119°; hydrogen bond N17-H···N20 2.20 Å, 1.74
- 3: C1-N2-C3-C4 71°; C4-C5-C7-C8 -178°; C5-C7-C8-C9 174°; C7-C8-C9-C10 -177°; C8-C9-C10-C11 -89°; hydrogen bond N17-H···N23 2.20 Å, 5.13
- 4: C1-N2-C3-C4 69°; C4-C5-C7-C8 -176°; C5-C7-C8-C9 149°; C7-C8-C9-C10 -175°; C8-C9-C10-C11 73°; hydrogen bond N17-H···N20 2.16 Å, 7.09
- 5: C1-N2-C3-C4 69°; C4-C5-C7-C8 179°; C5-C7-C8-C9 175°; C7-C8-C9-C10 179°; C8-C9-C10-C11 -88°; hydrogen bond N17-H···N23 2.30 Å, 9.05

### CN[C@H]1C[C@@](C)(CCCc2cnncn2)[C@]1(N)Cc1ncon1

- 1: C1-N2-C3-C4 77°; C4-C5-C7-C8 177°; C5-C7-C8-C9 -175°; C7-C8-C9-C10 -179°; C8-C9-C10-C11 112°, 0.00
- 2: C1-N2-C3-C4 76°; C4-C5-C7-C8 173°; C5-C7-C8-C9 177°; C7-C8-C9-C10 -66°; C8-C9-C10-C11 -70°, 7.40
- 3: C1-N2-C3-C4 69°; C4-C5-C7-C8 175°; C5-C7-C8-C9 -171°; C7-C8-C9-C10 70°; C8-C9-C10-C11 -162°; hydrogen bond N17-H···N15 2.26 Å, 9.03
- 4: C1-N2-C3-C4 -179°; C4-C5-C7-C8 175°; C5-C7-C8-C9 176°; C7-C8-C9-C10 -63°; C8-C9-C10-C11 -66°, 10.02
- 5: C1-N2-C3-C4 69°; C4-C5-C7-C8 173°; C5-C7-C8-C9 -172°; C7-C8-C9-C10 -176°; C8-C9-C10-C11 -91°, 16.84

### CN[C@H]1C[C@@](C)(CCCc2cnncn2)[C@@]1(N)Cc1ncon1

- 1: C1-N2-C3-C4 170°; C4-C5-C7-C8 -179°; C5-C7-C8-C9 -171°; C7-C8-C9-C10 -63°; C8-C9-C10-C11 -76°; hydrogen bond N17-H···N20 2.21 Å, 0.00
- 2: C1-N2-C3-C4 180°; C4-C5-C7-C8 178°; C5-C7-C8-C9 -174°; C7-C8-C9-C10 178°; C8-C9-C10-C11 -109°; hydrogen bond N17-H···N20 2.24 Å, 2.46
- 3: C1-N2-C3-C4 75°; C4-C5-C7-C8 -76°; C5-C7-C8-C9 171°; C7-C8-C9-C10 50°; C8-C9-C10-C11 55°; hydrogen bond N17-H···N20 2.21 Å, 3.65
- 4: C1-N2-C3-C4 76°; C4-C5-C7-C8 -74°; C5-C7-C8-C9 171°; C7-C8-C9-C10 178°; C8-C9-C10-C11 97°; hydrogen bond N2-H···N23 2.29 Å, 4.87
- 5: C1-N2-C3-C4 156°; C4-C5-C7-C8 174°; C5-C7-C8-C9 -167°; C7-C8-C9-C10 -61°; C8-C9-C10-C11 -73°; hydrogen bond N17-H···N20 2.17 Å, 5.96